Computed heats of reaction (isolated molecules, 298.15 K, from a machine-learned potential, ±0.03 eV):

| reaction | type | reaction enthalpy (eV) | Gibbs energy of reaction (eV) |
| --- | --- | --- | --- |
| CC(C)(C)CCCCO + ClCl → CC(C)(CCl)CCCCO + Cl | chlorination of a saturated carbon | -1.238 | -1.212 |
| CC(C)(C)CCCCO + C → CCCC(C)(C)C + CCO | exchange of groups with methane | 0.113 | 0.018 |
| O=C(O)NF + CN → CNC(=O)NF + O | condensation of the acid with methylamine | -0.478 | -0.464 |
| O=C(O)NF + CO → COC(=O)NF + O | esterification with methanol | -0.219 | -0.174 |
| CCC=CC=C=O + ClCl → O=C=CC=CCCCl + Cl | chlorination of a saturated carbon | -1.241 | -1.212 |
| CCC=CC=C=O + C → CC + CC=CC=C=O | exchange of groups with methane | 0.105 | 0.074 |
| O=CCC=CCC(=O)O + Cl → O=CCC(Cl)CCC(=O)O | addition of hydrogen chloride to the C=C bond | -0.710 | -0.191 |
| O=CCC=CCC(=O)O + OO → O=C(O)CC=CCC(=O)O + O | oxidation of the C(=O)-H group with hydrogen peroxide | -3.844 | -3.785 |
| C=CCOc1cnsn1 + C=CC=C → C1=CCC(COc2cnsn2)CC1 | Diels-Alder reaction with 1,3-butadiene | -1.791 | -1.135 |
| C=CCOc1cnsn1 + O → CC(O)COc1cnsn1 | addition of water to the C=C bond | -0.626 | -0.129 |
| C1COC(C2CO2)C1 + ClCl → ClC1(C2CCCO2)CO1 + Cl | chlorination of a saturated carbon | -1.420 | -1.387 |
| C1COC(C2CO2)C1 + ClCl → ClC1(C2CO2)CCCO1 + Cl | chlorination of a saturated carbon | -1.538 | -1.513 |
| CC(=O)C[Si](C)(C)C + CO → COC(C)(O)C[Si](C)(C)C | addition of methanol to the carbonyl group | -0.259 | 0.343 |
| CC(=O)C[Si](C)(C)C + C → CC(C)=O + C[Si](C)(C)C | exchange of groups with methane | 0.148 | 0.094 |
| CC(=O)CCC(=O)C#N + C → CC=O + CCCC(=O)C#N | exchange of groups with methane | 0.461 | 0.358 |
| CC(=O)CCC(=O)C#N + [H][H] → CC(=O)CCC(O)C#N | hydrogenation of the C=O bond | -0.882 | -0.469 |
| OCC(Cl)CF → OC=CCF + Cl | loss of hydrogen chloride | 0.515 | 0.044 |
| OCC(Cl)CF → C=C(Cl)CF + O | loss of water | 0.443 | -0.045 |
| CCCC(O)CC + ClCl → CCCC(O)C(C)Cl + Cl | chlorination of a saturated carbon | -1.411 | -1.368 |
| CCCC(O)CC + C → CC + CCC(O)CC | exchange of groups with methane | 0.114 | 0.084 |
| C=CCC=CCC(C)=O + [H][H] → CCCC=CCC(C)=O | hydrogenation of the C=C bond | -1.319 | -0.942 |
| C=CCC=CCC(C)=O + C#N → C=CCC=CCC(C)(O)C#N | addition of hydrogen cyanide to the carbonyl group | -0.560 | -0.035 |
| C=Cc1ccc(C)cc1 + O[N+](=O)[O-] → C=Cc1ccc(C)c([N+](=O)[O-])c1 + O | nitration of the aromatic ring with nitric acid | -1.249 | -1.153 |
| C=Cc1ccc(C)cc1 + Cl → Cc1ccc(CCCl)cc1 | addition of hydrogen chloride to the C=C bond | -0.562 | -0.113 |